Deprotonation enthalpies of CC(=O)CN1CCCO1 (computed, isolated molecules, 298.15 K, from a machine-learned potential, ±0.5 kcal/mol)

ion formed	atom	deprotonation enthalpy (kcal/mol)
[CH2-]C(=O)CN1CCCO1	C	363.0